Effects of one substituent (calculated, gas phase, 298.15 K, machine-learned potential, ±0.6 kcal/mol)

**Addition of methanol to the carbonyl group with CO**

| substituent | molecule | product | reaction enthalpy (kcal/mol) |
| --- | --- | --- | --- |
| chloro | CC(C)(C)CC(Cl)C=O | COC(O)C(Cl)CC(C)(C)C | -14.0 |
| bromo | CC(C)(C)CC(Br)C=O | COC(O)C(Br)CC(C)(C)C | -12.8 |
| H | CC(C)(C)CCC=O | COC(O)CCC(C)(C)C | -11.5 |
| phenoxy | CC(C)(C)CC(C=O)Oc1ccccc1 | COC(O)C(CC(C)(C)C)Oc1ccccc1 | -11.4 |
| 2-hydroxyethyl | CC(C)(C)CC(C=O)CCO | COC(O)C(CCO)CC(C)(C)C | -8.4 |

**Bond dissociation enthalpy**

| substituent | molecule | product | bond dissociation enthalpy (kcal/mol) |
| --- | --- | --- | --- |
| mercapto | SC1CCCCN1 | SC1[CH]CCCN1 + [H] | 99.2 |
| dimethylamino | CN(C)C1CCCCN1 | CN(C)C1[CH]CCCN1 + [H] | 99.4 |
| carboxy | O=C(O)C1CCCCN1 | O=C(O)C1[CH]CCCN1 + [H] | 100.2 |
| acetoxy | CC(=O)OC1CCCCN1 | CC(=O)OC1[CH]CCCN1 + [H] | 101.0 |
| acetamido | CC(=O)NC1CCCCN1 | CC(=O)NC1[CH]CCCN1 + [H] | 101.8 |

| substituent | molecule | product | bond dissociation enthalpy (kcal/mol) |
| --- | --- | --- | --- |
| fluoro | CN(C)CNC(=O)c1cccc(F)c1 | CN(C)CN[C]=O + Fc1c[c]ccc1 | 100.4 |
| mercapto | CN(C)CNC(=O)c1cccc(S)c1 | CN(C)CN[C]=O + Sc1c[c]ccc1 | 100.5 |
| isopropyl | CC(C)c1cccc(C(=O)NCN(C)C)c1 | CC(C)c1c[c]ccc1 + CN(C)CN[C]=O | 100.6 |
| methyl | Cc1cccc(C(=O)NCN(C)C)c1 | Cc1c[c]ccc1 + CN(C)CN[C]=O | 100.6 |
| methoxy | COc1cccc(C(=O)NCN(C)C)c1 | COc1c[c]ccc1 + CN(C)CN[C]=O | 101.1 |